Proton affinities, calculated (gas phase, 298.15 K, from a machine-learned potential, ±0.5 kcal/mol)

O=C(C(=O)C1CCC1)c1ccncc1:

ion formed: atom | proton affinity (kcal/mol)
O=C(C(=O)C1CCC1)c1cc[nH+]cc1: N | 220.8
O=C(C(=[OH+])c1ccncc1)C1CCC1: O | 194.5
O=C(C(=[OH+])C1CCC1)c1ccncc1: O | 194.2

C1CCC23OCCCNC2C3OC1:

C1CCC23OCCC[NH2+]C2C3OC1: N | 231.2
C1CCC23[OH+]CCCNC2C3OC1: O | 204.0
C1CNC2C3[OH+]CCCCC23OC1: O | 199.4

Nc1ccc(C=[O+][O-])cc1:

[NH3+]c1ccc(C=[O+][O-])cc1: N | 200.0
Nc1ccc(C=[OH+2][O-])cc1: O | 180.9

COC(=O)c1ccc(S(C)(=O)=O)s1:

COC(=[OH+])c1ccc(S(C)(=O)=O)s1: O | 195.6
COC(=O)c1ccc(S(C)(=O)=[OH+])s1: O | 194.5

CCc1ncccc1Cl:

CCc1[nH+]cccc1Cl: N | 223.4

CC(=O)C(N)C(=O)NCF:

CC(=O)C([NH3+])C(=O)NCF: N | 215.6
CC(=O)C(N)C(=[OH+])NCF: O | 209.8

NCc1cccc(-c2ccc(N)cc2)c1:

Nc1ccc(-c2cccc(C[NH3+])c2)cc1: N | 224.5
NCc1cccc(-c2ccc([NH3+])cc2)c1: N | 213.9

CC(=O)NCC(=O)OO[N+](=O)[O-]:

CC(=[OH+])NCC(=O)OO[N+](=O)[O-]: O | 207.0

COC(=O)C=CP:

COC(=O)C=C[PH3+]: P | 210.7
COC(=[OH+])C=CP: O | 202.0
C[OH+]C(=O)C=CP: O | 180.6

C=Cc1cc(C(=O)O)no1:

C=Cc1cc(C(=O)O)[nH+]o1: N | 204.3
C=Cc1cc(C(O)=[OH+])no1: O | 193.9
C=Cc1cc(C(=O)[OH2+])no1: O | 174.9